Conformers of C=C(C=O)/C=C\C(C)=O, computed (gas phase, atoms numbered as in the SMILES, hydrogens last, ±0.004 eV)

conformer  shape                                                    ΔE (eV)
1          C1-C2-C3-O4 176°; C1-C2-C5-C6 25°; C5-C6-C7-C8 157°      0.000
2          C1-C2-C3-O4 -170°; C1-C2-C5-C6 -142°; C5-C6-C7-C8 -142°  0.017
3          C1-C2-C3-O4 14°; C1-C2-C5-C6 -144°; C5-C6-C7-C8 -178°    0.071
4          C1-C2-C3-O4 177°; C1-C2-C5-C6 43°; C5-C6-C7-C8 42°       0.077
5          C1-C2-C3-O4 9°; C1-C2-C5-C6 -47°; C5-C6-C7-C8 -35°       0.188